**Computed conformers (isolated molecules, atoms numbered as in the SMILES, hydrogens last, machine-learned potential, ±0.1 kcal/mol)**

Cc1oc(SC#N)nc1F

| conformer | shape | relative energy (kcal/mol) |
| --- | --- | --- |
| 1 | O3-C4-S5-C6 0° | 0.00 |
| 2 | O3-C4-S5-C6 -178° | 0.81 |

FC(F)(F)c1ccc(Oc2ccccc2)o1

| conformer | shape | relative energy (kcal/mol) |
| --- | --- | --- |
| 1 | F1-C2-C5-C6 120°; C7-C8-O9-C10 -116°; C8-O9-C10-C11 14° | 0.00 |
| 2 | F1-C2-C5-C6 119°; C7-C8-O9-C10 -3°; C8-O9-C10-C11 -81° | 0.34 |
| 3 | F1-C2-C5-C6 121°; C7-C8-O9-C10 7°; C8-O9-C10-C11 91° | 0.40 |